## Computed vibrations of CCOc1sc(C(N)=O)c2c(C(N)=O)ccc(Cl)c12, C12H11ClN2O3S (gas phase, harmonic)

Vibrational wavenumbers, cm⁻¹: 35, 42, 56, 72, 81, 91, 99, 125, 148, 168, 183, 207, 244, 251, 258, 281, 288, 303, 310, 344, 371, 380, 439, 457, 489, 503, 537, 555, 596, 601, 612, 635, 649, 687, 735, 762, 771, 791, 833, 841, 851, 937, 952, 982, 1057, 1079, 1081, 1100, 1104, 1117, 1156, 1184, 1197, 1274, 1311, 1318, 1352, 1377, 1395, 1407, 1426, 1442, 1483, 1494, 1508, 1526, 1548, 1564, 1622, 1629, 1642, 1718, 1746, 3020, 3057, 3067, 3139, 3146, 3196, 3218, 3593, 3599, 3729, 3736
Zero-point energy: 574 kJ/mol
Entropy at 298.15 K (vibrations below 60 cm^-1 counted as 60): 591.4 J/(mol K)
Rotational constants (GHz): 0.464, 0.256, 0.173